Computed vibrations (isolated molecules, harmonic):

COC(=O)/C(=N/O)NC(=O)[C@@H](COc1ncncn1)C[C@@H](C)O, C12H17N5O6

Vibrational wavenumbers, cm⁻¹: 13, 20, 36, 46, 50, 55, 61, 81, 97, 124, 136, 141, 157, 164, 199, 215, 222, 243, 248, 262, 275, 287, 312, 344, 349, 372, 396, 422, 469, 472, 496, 510, 563, 568, 597, 651, 701, 705, 727, 749, 789, 803, 813, 838, 866, 871, 891, 928, 938, 961, 982, 989, 1004, 1007, 1044, 1046, 1059, 1086, 1093, 1107, 1159, 1172, 1177, 1185, 1190, 1198, 1210, 1232, 1258, 1291, 1308, 1317, 1327, 1357, 1372, 1381, 1385, 1405, 1411, 1413, 1425, 1429, 1477, 1485, 1486, 1498, 1501, 1504, 1506, 1522, 1573, 1581, 1604, 1620, 1656, 1719, 1755, 3031, 3033, 3067, 3069, 3076, 3088, 3104, 3112, 3130, 3135, 3152, 3190, 3195, 3198, 3276, 3510, 3818
Zero-point energy: 825 kJ/mol
Entropy at 298.15 K (vibrations below 60 cm^-1 counted as 60): 671.8 J/(mol K)
Rotational constants (GHz): 0.255, 0.218, 0.130

COC(=O)/C(=N/O)NC(=O)[C@@H](COc1ncncn1)C[C@H](C)O, C12H17N5O6

Vibrational wavenumbers, cm⁻¹: 19, 23, 37, 49, 52, 74, 84, 112, 118, 125, 127, 156, 163, 170, 201, 213, 221, 239, 242, 246, 278, 313, 340, 350, 374, 386, 406, 424, 462, 487, 513, 515, 552, 568, 578, 653, 668, 704, 724, 750, 784, 791, 803, 840, 857, 880, 901, 919, 958, 960, 990, 1004, 1011, 1023, 1047, 1074, 1090, 1091, 1108, 1119, 1152, 1170, 1173, 1185, 1194, 1200, 1204, 1233, 1248, 1280, 1289, 1311, 1334, 1355, 1375, 1391, 1401, 1408, 1419, 1426, 1433, 1443, 1480, 1484, 1486, 1499, 1500, 1505, 1506, 1514, 1562, 1568, 1598, 1620, 1648, 1728, 1745, 3007, 3037, 3040, 3070, 3070, 3085, 3098, 3120, 3127, 3134, 3155, 3191, 3192, 3195, 3322, 3496, 3793
Zero-point energy: 826 kJ/mol
Entropy at 298.15 K (vibrations below 60 cm^-1 counted as 60): 661.9 J/(mol K)
Rotational constants (GHz): 0.445, 0.125, 0.104

COC(=O)/C(=N\O)NC(=O)[C@@H](COc1ncncn1)C[C@@H](C)O, C12H17N5O6

Vibrational wavenumbers, cm⁻¹: 17, 25, 28, 44, 54, 60, 68, 87, 97, 115, 132, 146, 157, 172, 179, 200, 234, 239, 264, 275, 288, 300, 308, 329, 340, 344, 370, 378, 399, 408, 448, 524, 540, 570, 613, 621, 646, 679, 689, 705, 724, 757, 812, 828, 842, 858, 863, 900, 934, 971, 986, 991, 1006, 1019, 1032, 1048, 1057, 1072, 1083, 1133, 1139, 1156, 1167, 1183, 1191, 1206, 1215, 1241, 1258, 1284, 1286, 1313, 1333, 1363, 1377, 1386, 1395, 1412, 1414, 1420, 1428, 1430, 1438, 1471, 1480, 1481, 1496, 1497, 1505, 1511, 1522, 1546, 1592, 1626, 1711, 1768, 1802, 3008, 3035, 3053, 3068, 3078, 3087, 3107, 3108, 3132, 3141, 3153, 3188, 3188, 3197, 3488, 3843, 3851
Zero-point energy: 824 kJ/mol
Entropy at 298.15 K (vibrations below 60 cm^-1 counted as 60): 676.1 J/(mol K)
Rotational constants (GHz): 0.348, 0.171, 0.131

COC(=O)/C(=N\O)NC(=O)[C@@H](COc1ncncn1)C[C@H](C)O, C12H17N5O6

Vibrational wavenumbers, cm⁻¹: 16, 22, 31, 37, 50, 58, 69, 91, 108, 117, 121, 147, 156, 164, 190, 197, 225, 244, 251, 255, 280, 287, 313, 330, 337, 345, 370, 373, 397, 446, 482, 514, 524, 542, 571, 618, 637, 675, 688, 703, 734, 760, 808, 841, 842, 857, 866, 904, 918, 973, 985, 991, 1004, 1019, 1035, 1047, 1064, 1080, 1110, 1117, 1138, 1170, 1174, 1183, 1195, 1204, 1215, 1227, 1257, 1279, 1306, 1316, 1338, 1361, 1365, 1379, 1394, 1401, 1416, 1424, 1426, 1431, 1444, 1478, 1480, 1486, 1497, 1502, 1506, 1506, 1513, 1545, 1597, 1619, 1709, 1757, 1804, 3004, 3035, 3042, 3068, 3089, 3100, 3104, 3112, 3127, 3153, 3166, 3187, 3192, 3194, 3525, 3833, 3850
Zero-point energy: 824 kJ/mol
Entropy at 298.15 K (vibrations below 60 cm^-1 counted as 60): 677.8 J/(mol K)
Rotational constants (GHz): 0.410, 0.130, 0.117

COC(=O)/C(=N\O)Oc1nsc([C@@H](C)[C@@H]2CCCSC2)n1, C12H17N3O4S2

Vibrational wavenumbers, cm⁻¹: 14, 15, 20, 29, 36, 54, 89, 106, 114, 142, 150, 156, 199, 214, 221, 232, 243, 249, 274, 303, 320, 325, 345, 356, 377, 407, 429, 473, 490, 516, 592, 621, 638, 664, 676, 678, 692, 722, 773, 800, 815, 824, 844, 854, 857, 869, 896, 958, 984, 998, 1012, 1024, 1037, 1051, 1074, 1097, 1100, 1123, 1148, 1150, 1184, 1196, 1206, 1243, 1250, 1269, 1298, 1301, 1314, 1341, 1354, 1374, 1375, 1382, 1396, 1408, 1415, 1420, 1470, 1472, 1476, 1481, 1491, 1496, 1497, 1506, 1506, 1517, 1557, 1726, 1813, 3022, 3031, 3032, 3034, 3043, 3044, 3064, 3071, 3078, 3089, 3100, 3108, 3122, 3132, 3156, 3191, 3852
Zero-point energy: 780 kJ/mol
Entropy at 298.15 K (vibrations below 60 cm^-1 counted as 60): 642.9 J/(mol K)
Rotational constants (GHz): 0.533, 0.124, 0.119

COC(=O)/C(=N\O)c1[nH]ncc1P(C)C, C8H12N3O3P

Vibrational wavenumbers, cm⁻¹: 21, 56, 69, 104, 114, 122, 128, 161, 177, 201, 212, 218, 231, 249, 269, 281, 317, 336, 361, 404, 458, 485, 559, 577, 662, 691, 695, 729, 733, 744, 834, 847, 874, 892, 919, 944, 960, 974, 1004, 1066, 1139, 1164, 1182, 1210, 1224, 1288, 1315, 1330, 1340, 1365, 1379, 1451, 1467, 1467, 1476, 1481, 1483, 1496, 1501, 1505, 1583, 1670, 1791, 3028, 3033, 3067, 3117, 3119, 3131, 3137, 3154, 3188, 3259, 3666, 3838
Zero-point energy: 543 kJ/mol
Entropy at 298.15 K (vibrations below 60 cm^-1 counted as 60): 538.4 J/(mol K)
Rotational constants (GHz): 0.693, 0.486, 0.328